**Conformers, calculated (isolated molecules, atoms numbered as in the SMILES, hydrogens last, from a machine-learned potential, ±0.1 kcal/mol)**

**CCNC(=O)Nc1ccc(N)cc1**

conformer	shape	energy above the lowest (kcal/mol)
1	C1-C2-N3-C4 75°; C2-N3-C4-O5 10°; N3-C4-N6-C7 9°; C4-N6-C7-C8 -68°; C9-C10-N11-H23 157°	0.00
2	C1-C2-N3-C4 -170°; C2-N3-C4-O5 10°; N3-C4-N6-C7 10°; C4-N6-C7-C8 117°; C9-C10-N11-H23 -156°	0.54
3	C1-C2-N3-C4 74°; C2-N3-C4-O5 12°; N3-C4-N6-C7 -177°; C4-N6-C7-C8 165°; C9-C10-N11-H23 -29°	0.91
4	C1-C2-N3-C4 176°; C2-N3-C4-O5 -11°; N3-C4-N6-C7 177°; C4-N6-C7-C8 16°; C9-C10-N11-H23 -27°	1.43
5	C1-C2-N3-C4 -173°; C2-N3-C4-O5 166°; N3-C4-N6-C7 -177°; C4-N6-C7-C8 -7°; C9-C10-N11-H23 154°	2.11

**CN(C)[C@@H]1SC[C@@](OC(=O)c2cnsc2)(OC(F)(F)F)[C@H]1C(F)F**

conformer	shape	energy above the lowest (kcal/mol)
1	C1-N2-C4-S5 62°; C6-C7-O8-C9 -180°; C7-O8-C9-O10 0°; O8-C9-C11-C12 176°; C6-C7-O16-C17 -49°	0.00
2	C1-N2-C4-S5 54°; C6-C7-O8-C9 -64°; C7-O8-C9-O10 3°; O8-C9-C11-C12 -177°; C6-C7-O16-C17 -82°	0.23
3	C1-N2-C4-S5 -72°; C6-C7-O8-C9 -62°; C7-O8-C9-O10 2°; O8-C9-C11-C12 -178°; C6-C7-O16-C17 -49°	0.44
4	C1-N2-C4-S5 61°; C6-C7-O8-C9 51°; C7-O8-C9-O10 4°; O8-C9-C11-C12 178°; C6-C7-O16-C17 -165°	1.05
5	C1-N2-C4-S5 61°; C6-C7-O8-C9 50°; C7-O8-C9-O10 1°; O8-C9-C11-C12 -7°; C6-C7-O16-C17 -162°	3.12

**CN(C)[C@@H]1SC[C@](OC(=O)c2cnsc2)(OC(F)(F)F)[C@H]1C(F)F**

conformer	shape	energy above the lowest (kcal/mol)
1	C1-N2-C4-S5 54°; C6-C7-O8-C9 -62°; C7-O8-C9-O10 1°; O8-C9-C11-C12 180°; C6-C7-O16-C17 -27°	0.00
2	C1-N2-C4-S5 62°; C6-C7-O8-C9 -176°; C7-O8-C9-O10 -2°; O8-C9-C11-C12 1°; C6-C7-O16-C17 51°	0.15
3	C1-N2-C4-S5 -76°; C6-C7-O8-C9 53°; C7-O8-C9-O10 -1°; O8-C9-C11-C12 179°; C6-C7-O16-C17 78°	0.52
4	C1-N2-C4-S5 -151°; C6-C7-O8-C9 -37°; C7-O8-C9-O10 -8°; O8-C9-C11-C12 178°; C6-C7-O16-C17 66°	0.89
5	C1-N2-C4-S5 -69°; C6-C7-O8-C9 50°; C7-O8-C9-O10 1°; O8-C9-C11-C12 1°; C6-C7-O16-C17 76°	1.17

**N#C[C@@](N)(C[SiH3])Cc1ccccc1**

conformer	shape	energy above the lowest (kcal/mol)
1	C2-C3-N4-H14 57°; C2-C3-C5-Si6 -164°; C2-C3-C7-C8 66°; C3-C7-C8-C9 93°	0.00
2	C2-C3-N4-H14 57°; C2-C3-C5-Si6 -167°; C2-C3-C7-C8 -66°; C3-C7-C8-C9 81°	0.63
3	C2-C3-N4-H14 58°; C2-C3-C5-Si6 -56°; C2-C3-C7-C8 66°; C3-C7-C8-C9 -84°	0.80
4	C2-C3-N4-H14 61°; C2-C3-C5-Si6 -57°; C2-C3-C7-C8 -63°; C3-C7-C8-C9 82°	1.63
5	C2-C3-N4-H14 66°; C2-C3-C5-Si6 -55°; C2-C3-C7-C8 -170°; C3-C7-C8-C9 103°	2.77

**C/C=C/C(=O)CCC(C)=O**

conformer	shape	energy above the lowest (kcal/mol)
1	C2-C3-C4-O5 178°; C3-C4-C6-C7 179°; C4-C6-C7-C8 -67°; C6-C7-C8-C9 148°	0.00
2	C2-C3-C4-O5 -1°; C3-C4-C6-C7 179°; C4-C6-C7-C8 -67°; C6-C7-C8-C9 149°	0.23
3	C2-C3-C4-O5 0°; C3-C4-C6-C7 -179°; C4-C6-C7-C8 180°; C6-C7-C8-C9 180°	1.30

**C/C=C\C(=O)CCC(C)=O**

conformer	shape	energy above the lowest (kcal/mol)
1	C2-C3-C4-O5 12°; C3-C4-C6-C7 177°; C4-C6-C7-C8 -67°; C6-C7-C8-C9 153°	0.00
2	C2-C3-C4-O5 -12°; C3-C4-C6-C7 179°; C4-C6-C7-C8 -67°; C6-C7-C8-C9 149°	0.02
3	C2-C3-C4-O5 -13°; C3-C4-C6-C7 180°; C4-C6-C7-C8 179°; C6-C7-C8-C9 -179°	1.15
4	C2-C3-C4-O5 179°; C3-C4-C6-C7 173°; C4-C6-C7-C8 -65°; C6-C7-C8-C9 151°	1.99